Bond strengths (calculated, gas phase, 298.15 K, some bonds left out, ±2 kJ/mol)

**COc1cc(S(N)(=O)=O)c(Br)s1**

bond: radicals formed; bond dissociation enthalpy (kJ/mol)
C-H: COc1[c]c(S(N)(=O)=O)c(Br)s1 + hydrogen atom, [H]; 495
N-H: COc1cc(S([NH])(=O)=O)c(Br)s1 + hydrogen atom, [H]; 448
C-O: methoxy radical, C[O] + NS(=O)(=O)c1c[c]sc1Br; 433
C-H: [CH2]Oc1cc(S(N)(=O)=O)c(Br)s1 + hydrogen atom, [H]; 416
C-S: COc1c[c]c(Br)s1 + N[S](=O)=O; 363
C-Br: COc1cc(S(N)(=O)=O)[c]s1 + bromine atom, [Br]; 353
N-S: COc1cc([S](=O)=O)c(Br)s1 + amino radical, [NH2]; 327
C-O: methyl radical, [CH3] + NS(=O)(=O)c1cc([O])sc1Br; 216

**CCc1cccc(C(=O)NCS(C)(=O)=O)c1**

C-H: CCc1c[c]cc(C(=O)NCS(C)(=O)=O)c1 + hydrogen atom, [H]; 473
C-H: CCc1[c]ccc(C(=O)NCS(C)(=O)=O)c1 + hydrogen atom, [H]; 472
C-H: CCc1cc[c]c(C(=O)NCS(C)(=O)=O)c1 + hydrogen atom, [H]; 466
C-H: CCc1[c]c(C(=O)NCS(C)(=O)=O)ccc1 + hydrogen atom, [H]; 464
N-H: CCc1cccc(C(=O)[N]CS(C)(=O)=O)c1 + hydrogen atom, [H]; 455
C-H: [CH2]S(=O)(=O)CNC(=O)c1cccc(CC)c1 + hydrogen atom, [H]; 436
C-C: CCc1c[c]ccc1 + CS(=O)(=O)CN[C]=O; 433
C-C: ethyl radical, [CH2]C + CS(=O)(=O)CNC(=O)c1c[c]ccc1; 431
C-H: [CH2]Cc1cccc(C(=O)NCS(C)(=O)=O)c1 + hydrogen atom, [H]; 426
C-N: CCc1cccc(C([NH])=O)c1 + [CH2]S(C)(=O)=O; 411
C-N: CCc1cccc([C]=O)c1 + CS(=O)(=O)C[NH]; 410
C-H: CCc1cccc(C(=O)N[CH]S(C)(=O)=O)c1 + hydrogen atom, [H]; 388
C-H: C[CH]c1cccc(C(=O)NCS(C)(=O)=O)c1 + hydrogen atom, [H]; 367
C-C: methyl radical, [CH3] + [CH2]c1cccc(C(=O)NCS(C)(=O)=O)c1; 326
C-S: CCc1cccc(C(=O)NC[S](=O)=O)c1 + methyl radical, [CH3]; 301
C-S: [CH2]NC(=O)c1cccc(CC)c1 + C[S](=O)=O; 277

**CC(C)(C)C1C=N1**

C-H: [CH2]C(C)(C)C1C=N1 + hydrogen atom, [H]; 428
C-H: CC(C)(C)[C]1C=N1 + hydrogen atom, [H]; 426
C-H: CC(C)(C)C1[C]=N1 + hydrogen atom, [H]; 410
C-C: tert-butyl radical, C[C](C)C + [CH]1C=N1; 384

**O=CC(S)C=CC(F)F**

C-H: O=CC(S)C=[C]C(F)F + hydrogen atom, [H]; 472
C-H: O=CC(S)[C]=CC(F)F + hydrogen atom, [H]; 464
C-C: [CH]=CC(S)C=O + F[CH]F; 441
C-F: O=CC(S)C=C[CH]F + fluorine atom, [F]; 440
C-H: O=[C]C(S)C=CC(F)F + hydrogen atom, [H]; 380
C-H: O=CC(S)C=C[C](F)F + hydrogen atom, [H]; 376
S-H: O=CC([S])C=CC(F)F + hydrogen atom, [H]; 368
C-C: O=C[CH]S + [CH]=CC(F)F; 340
C-H: O=C[C](S)C=CC(F)F + hydrogen atom, [H]; 320
C-C: formyl radical, [CH]=O + FC(F)C=C[CH]S; 268
C-S: O=C[CH]C=CC(F)F + sulfanyl radical, [SH]; 228